## Computed bonds broken and formed (isolated molecules, 298.15 K, bond dissociation enthalpies in kJ/mol, from a machine-learned potential, ±2 kJ/mol)

CC(=O)OCC=CC(=O)CS + chlorine (ClCl) -> CC(=O)OCC=CCl + O=C(Cl)CS
Broken: C-C in CC(=O)OCC=CC(=O)CS 406, Cl-Cl in chlorine (ClCl) 242
Formed: C-Cl in CC(=O)OCC=CCl 398, C-Cl in O=C(Cl)CS 347
ΔH = 648 - 745 = -97 kJ/mol